## Computed enthalpies of isomers of C9H14O (gas phase, 298.15 K, machine-learned potential, ±1.9 kJ/mol)

isomer: enthalpy above the lowest of these (kJ/mol)
C=C(C)C1=C[C@H](CCO)C1: 157.1
C=C(C)/C=C/C=C/CCO: 109.2
CC/C=C/C(=O)CC1CC1: 108.8
C=CC[C@H]1C=CCC[C@@H]1O: 65.8
C=C(C)/C=C/C(=O)CCC: 50.9
CC(=O)C[C@H]1CCC=C1C: 0.0